Calculated conformers (isolated molecules, atoms numbered as in the SMILES, hydrogens last, ±0.4 kJ/mol)

**CNC(=S)Nc1ccncc1**

| conformer | shape | energy above the lowest (kJ/mol) |
| --- | --- | --- |
| 1 | C1-N2-C3-S4 -2°; N2-C3-N5-C6 10°; C3-N5-C6-C7 -150° | 0.00 |
| 2 | C1-N2-C3-S4 3°; N2-C3-N5-C6 175°; C3-N5-C6-C7 -27° | 10.45 |
| 3 | C1-N2-C3-S4 -154°; N2-C3-N5-C6 46°; C3-N5-C6-C7 10° | 11.45 |
| 4 | C1-N2-C3-S4 177°; N2-C3-N5-C6 180°; C3-N5-C6-C7 155° | 11.59 |

**CO[C@@H]1C=C(c2ccccc2)C1**

| conformer | shape | energy above the lowest (kJ/mol) |
| --- | --- | --- |
| 1 | C1-O2-C3-C4 177°; C4-C5-C6-C7 0° | 0.00 |
| 2 | C1-O2-C3-C4 41°; C4-C5-C6-C7 -180° | 3.30 |

**CC(=O)N[C@@H]1CCC[C@@H]2CNCC[C@H]21**

| conformer | shape | energy above the lowest (kJ/mol) |
| --- | --- | --- |
| 1 | C1-C2-N4-C5 175°; C2-N4-C5-C6 -81°; N4 on C5 equatorial; C10 on C9 equatorial; C13 on C14 equatorial; C8 on C9 equatorial; C5 on C14 equatorial | 0.00 |
| 2 | C1-C2-N4-C5 -177°; C2-N4-C5-C6 65°; N4 on C5 equatorial; C10 on C9 equatorial; C13 on C14 equatorial; C8 on C9 equatorial; C5 on C14 equatorial | 3.85 |
| 3 | C1-C2-N4-C5 7°; C2-N4-C5-C6 72°; N4 on C5 equatorial; C10 on C9 equatorial; C13 on C14 equatorial; C8 on C9 equatorial; C5 on C14 equatorial | 21.86 |
| 4 | C1-C2-N4-C5 180°; C2-N4-C5-C6 -91° | 25.20 |
| 5 | C1-C2-N4-C5 -179°; C2-N4-C5-C6 -129° | 26.16 |